**Computed bond dissociation enthalpy by substituent (gas phase, 298.15 K, ±0.6 kcal/mol)**

substituent: molecule | product | bond dissociation enthalpy (kcal/mol)
dimethylamino: CN(C)CNC(=O)OCC(N)=O | [CH2]N(C)C + [NH]C(=O)OCC(N)=O | 91.9
amino: NCNC(=O)OCC(N)=O | [CH2]N + [NH]C(=O)OCC(N)=O | 92.8
methoxycarbonyl: COC(=O)CNC(=O)OCC(N)=O | [CH2]C(=O)OC + [NH]C(=O)OCC(N)=O | 94.1
methoxy: COCNC(=O)OCC(N)=O | [CH2]OC + [NH]C(=O)OCC(N)=O | 97.2
trifluoromethyl: NC(=O)COC(=O)NCC(F)(F)F | [NH]C(=O)OCC(N)=O + [CH2]C(F)(F)F | 97.5
benzyl: NC(=O)COC(=O)NCCc1ccccc1 | [NH]C(=O)OCC(N)=O + [CH2]Cc1ccccc1 | 98.8
tert-butyl: CC(C)(C)CNC(=O)OCC(N)=O | [CH2]C(C)(C)C + [NH]C(=O)OCC(N)=O | 98.9
fluoro: NC(=O)COC(=O)NCF | [NH]C(=O)OCC(N)=O + [CH2]F | 102.1